# Isomers, computed (isolated molecules, 298.15 K)

## C13H16O2 (±0.011 eV)

isomer: relative enthalpy (eV)
- CC(=O)O[C@@H]1CC[C@H]1c1ccc(C)cc1: 0.000
- CC(=O)O[C@@H]1CC[C@@H]1c1ccc(C)cc1: 0.014

## C8H7ClFN (±0.009 eV)

- F[C@@H]1N[C@@H]1c1ccc(Cl)cc1: 0.000
- F[C@@H]1N[C@H]1c1ccc(Cl)cc1: 0.061

## C7H11NO2 (±0.009 eV)

- C=CC/C(CC(C)=O)=N/O: 0.000
- C=CC/C(CC(C)=O)=N\O: 0.007

## C8H14N2O (±0.009 eV)

- CC(=O)NC/N=C/C1CCC1: 0.000
- CC(=O)NC/N=C\C1CCC1: 0.122

## C8H11N (±0.018 eV)

- C=C[C@@H]1CCC[C@@H]1C#N: 0.000
- N#CC[C@@H]1C[C@H]1C1CC1: 1.180
- C=C(C)[C@@H]1N[C@H]1C#CC: 2.387
- C=CC[C@@H]1N[C@H]1C#CC: 2.535
- C=C(C)N1C[C@@H]1C#CC: 2.548
- CC#C[C@@H]1N[C@H]1C1CC1: 2.765
- C=CC[N@@]1C[C@@H]1C#CC: 2.850
- C#C[C@@H]1N[C@H]1C1CCC1: 2.872
- C#CC[N@@]1C[C@@H]1C(=C)C: 2.891
- C#CC[C@@H]1N[C@H]1C1CC1: 2.901
- C=CC[C@@H]1CN1C#CC: 2.962
- C#CC[N@@]1C[C@@H]1CC=C: 3.000

## C7H11NO3 (±0.009 eV)

- C=CO[C@@H](/C=C\CO)C(N)=O: 0.000
- C=CO[C@@H](/C=C/CO)C(N)=O: 0.079

## C8H10O4S (±0.01 eV)

- O=C(O)[C@@H](O)[C@@H](O)Cc1cccs1: 0.000
- O=C(O)[C@@H](O)[C@H](O)Cc1cccs1: 0.006

## C10H14O (±0.009 eV)

- C=C(C)[C@@H]1C[C@@H]1/C=C/C(C)=O: 0.000
- C=C(C)[C@@H]1C[C@H]1/C=C/C(C)=O: 0.005
- C=C(C)[C@@H]1C[C@H]1/C=C\C(C)=O: 0.075
- C=C(C)[C@@H]1C[C@@H]1/C=C\C(C)=O: 0.083